Geometry and vibrations, computed (isolated molecules, Å, at the energy minimum)

**COC(=O)[C@H](Br)CCOC(F)(F)F, C6H8BrF3O3**

Vibrational wavenumbers, cm⁻¹: 16, 26, 39, 56, 98, 109, 151, 177, 183, 202, 229, 289, 338, 431, 440, 448, 472, 564, 606, 626, 691, 740, 769, 845, 899, 944, 968, 1044, 1074, 1111, 1138, 1186, 1194, 1196, 1208, 1228, 1270, 1278, 1306, 1322, 1360, 1423, 1444, 1470, 1482, 1498, 1507, 1528, 1797, 3057, 3069, 3074, 3118, 3133, 3148, 3153, 3187
Zero-point energy: 93.4 kcal/mol
Entropy at 298.15 K (vibrations below 60 cm^-1 counted as 60): 505.2 J/(mol K)
Rotational constants (GHz): 0.977, 0.274, 0.246

21
C6H8BrF3O3
C -2.6957 0.0862 -3.0783
O -1.6014 0.4401 -2.2216
C -1.1880 -0.5421 -1.4193
O -1.7002 -1.6286 -1.3471
C 0.0086 -0.1112 -0.6029
Br 1.5641 -0.2961 -1.7736
C 0.1646 -0.9505 0.6467
C 1.3110 -0.5162 1.5233
O 1.0491 0.8504 1.9002
C 1.9713 1.4076 2.6925
F 2.1005 0.7626 3.8581
F 1.6070 2.6514 2.9451
F 3.1853 1.4294 2.1328
H -3.5548 -0.2154 -2.4856
H -2.9147 0.9795 -3.6504
H -2.4055 -0.7309 -3.7331
H -0.0477 0.9500 -0.3845
H -0.7666 -0.8758 1.2120
H 0.2922 -1.9963 0.3715
H 2.2609 -0.5633 0.9937
H 1.3600 -1.1307 2.4204

**O=[N+]([O-])c1cc(CO)on1, C4H4N2O4**

Vibrational wavenumbers, cm⁻¹: 40, 70, 124, 148, 249, 285, 328, 393, 470, 538, 616, 634, 730, 776, 832, 835, 968, 989, 1010, 1030, 1103, 1125, 1215, 1246, 1358, 1398, 1423, 1457, 1504, 1528, 1615, 1647, 3045, 3107, 3311, 3840
Zero-point energy: 58.6 kcal/mol
Entropy at 298.15 K (vibrations below 60 cm^-1 counted as 60): 393.0 J/(mol K)
Rotational constants (GHz): 3.475, 0.779, 0.641

14
C4H4N2O4
O 3.1647 0.6275 0.8153
N 2.2798 1.4586 0.9724
O 2.4168 2.5867 1.4026
C 0.9453 1.0226 0.5963
C 0.5959 -0.2585 0.1168
C -0.7379 -0.1271 -0.0813
C -1.7924 -1.0634 -0.5730
O -1.2255 -2.2105 -1.1596
O -1.1371 1.1194 0.2472
N -0.0541 1.8558 0.6854
H 1.2264 -1.1123 -0.0353
H -2.4561 -0.5272 -1.2548
H -2.3921 -1.4079 0.2678
H -0.8336 -1.9638 -1.9998

**CC(C)/C=C\OCS, C6H12OS**

Vibrational wavenumbers, cm⁻¹: 11, 24, 97, 132, 229, 234, 257, 261, 298, 351, 396, 459, 559, 692, 699, 753, 810, 837, 928, 934, 952, 974, 987, 1074, 1132, 1139, 1185, 1202, 1260, 1316, 1344, 1354, 1355, 1400, 1417, 1441, 1490, 1494, 1497, 1509, 1516, 1723, 2709, 3026, 3028, 3051, 3063, 3097, 3105, 3116, 3118, 3157, 3160, 3185
Zero-point energy: 106.6 kcal/mol
Entropy at 298.15 K (vibrations below 60 cm^-1 counted as 60): 417.7 J/(mol K)
Rotational constants (GHz): 4.433, 0.620, 0.591

20
C6H12OS
C 2.4907 0.3531 0.0717
C 1.1533 -0.1502 0.6095
C 1.3764 -1.1831 1.7133
C 0.3337 -0.7418 -0.4967
C -0.8968 -0.3663 -0.8383
O -1.5474 0.6508 -0.1892
C -2.9080 0.7781 -0.5129
S -3.2421 1.3653 -2.1956
H 3.0612 -0.4720 -0.3591
H 2.3468 1.1037 -0.7040
H 3.0891 0.7924 0.8702
H 0.6027 0.6934 1.0279
H 0.4288 -1.5301 2.1225
H 1.9123 -2.0494 1.3209
H 1.9699 -0.7606 2.5246
H 0.7705 -1.5488 -1.0731
H -1.4412 -0.8229 -1.6549
H -3.3257 1.4744 0.2052
H -3.4248 -0.1800 -0.4347
H -2.7494 2.5941 -2.0075

**CC(C)[C@H]1C[C@@H](/C=N/[C@H]2CCCc3ncncc3CC2)[C@H]1CCO, C20H31N3O**

Vibrational wavenumbers, cm⁻¹: 18, 24, 32, 50, 62, 71, 87, 104, 110, 131, 143, 162, 172, 202, 220, 225, 236, 241, 253, 260, 289, 303, 319, 339, 356, 369, 393, 408, 428, 439, 454, 463, 474, 512, 520, 541, 589, 613, 627, 651, 701, 742, 760, 784, 791, 814, 853, 869, 872, 882, 894, 910, 932, 936, 950, 955, 959, 973, 975, 985, 994, 1007, 1017, 1028, 1042, 1058, 1073, 1078, 1095, 1102, 1112, 1119, 1125, 1145, 1149, 1168, 1169, 1177, 1181, 1192, 1200, 1211, 1238, 1246, 1246, 1251, 1253, 1277, 1279, 1280, 1283, 1298, 1312, 1320, 1326, 1332, 1334, 1352, 1359, 1366, 1375, 1380, 1383, 1386, 1398, 1404, 1415, 1416, 1420, 1426, 1436, 1451, 1476, 1476, 1486, 1488, 1495, 1498, 1498, 1503, 1504, 1509, 1511, 1517, 1527, 1604, 1625, 1708, 2926, 2974, 3002, 3011, 3024, 3024, 3027, 3029, 3034, 3035, 3037, 3042, 3048, 3061, 3063, 3065, 3074, 3083, 3085, 3087, 3093, 3095, 3099, 3100, 3109, 3110, 3118, 3124, 3149, 3188, 3860
Zero-point energy: 306.4 kcal/mol
Entropy at 298.15 K (vibrations below 60 cm^-1 counted as 60): 677.0 J/(mol K)
Rotational constants (GHz): 0.482, 0.093, 0.090

55
C20H31N3O
C -4.0493 0.0148 -3.8625
C -3.6786 -0.9748 -2.7640
C -4.5881 -2.1970 -2.8093
C -2.2243 -1.3818 -2.8996
C -1.1237 -0.3062 -2.8101
C -0.2138 -1.3504 -2.1435
C 0.7247 -0.9186 -1.0712
N 0.6130 0.1996 -0.4799
C 1.5714 0.4986 0.5777
C 2.3173 1.7915 0.2042
C 3.8222 1.7500 0.4515
C 4.2242 1.4280 1.8964
C 3.5142 2.3269 2.8588
N 4.0902 3.5100 3.1039
C 3.4364 4.3451 3.9079
N 2.2664 4.1305 4.5053
C 1.7105 2.9450 4.2527
C 2.2802 1.9855 3.4233
C 1.5769 0.6783 3.1796
C 0.7701 0.5917 1.8787
C -1.5052 -2.1657 -1.7622
C -2.0286 -1.8769 -0.3639
C -1.3454 -2.7027 0.7061
O -1.6488 -4.0726 0.4623
H -5.0902 0.3264 -3.7742
H -3.9189 -0.4423 -4.8457
H -3.4240 0.9065 -3.8208
H -3.8079 -0.4737 -1.7995
H -4.3249 -2.9257 -2.0423
H -5.6323 -1.9173 -2.6683
H -4.5030 -2.6918 -3.7791
H -2.1042 -1.9432 -3.8324
H -0.7678 0.1509 -3.7313
H -1.3827 0.4765 -2.0975
H 0.3391 -1.9180 -2.8938
H 1.5198 -1.6240 -0.7911
H 2.2984 -0.3253 0.6683
H 2.1503 1.9753 -0.8570
H 1.8716 2.6368 0.7329
H 4.2776 1.0068 -0.2069
H 4.2473 2.7185 0.1839
H 5.2962 1.5750 2.0146
H 3.9998 0.3850 2.1194
H 3.9094 5.2993 4.0986
H 0.7607 2.7464 4.7379
H 0.8833 0.5188 4.0072
H 2.2916 -0.1463 3.2174
H 0.1406 -0.2996 1.9399
H 0.0958 1.4480 1.8027
H -1.4323 -3.2421 -1.9054
H -1.9087 -0.8187 -0.1193
H -3.0954 -2.1026 -0.3167
H -0.2626 -2.5447 0.6852
H -1.7118 -2.4007 1.6918
H -1.2264 -4.6028 1.1390

**CC(C)[C@H]1C[C@@H](/C=N/[C@H]2CCCc3ncncc3CC2)[C@@H]1CCO, C20H31N3O**

Vibrational wavenumbers, cm⁻¹: 9, 23, 34, 41, 62, 69, 88, 104, 105, 134, 154, 174, 184, 196, 213, 222, 233, 243, 250, 261, 272, 300, 328, 333, 356, 374, 393, 423, 436, 445, 470, 478, 508, 512, 530, 567, 580, 611, 634, 647, 707, 712, 784, 797, 804, 827, 835, 872, 880, 897, 906, 921, 928, 931, 941, 950, 970, 971, 977, 996, 1004, 1008, 1028, 1037, 1043, 1057, 1082, 1094, 1100, 1100, 1122, 1133, 1135, 1141, 1153, 1169, 1177, 1178, 1183, 1203, 1204, 1216, 1235, 1248, 1251, 1253, 1255, 1273, 1276, 1279, 1287, 1295, 1314, 1320, 1328, 1335, 1352, 1357, 1358, 1366, 1368, 1383, 1386, 1392, 1402, 1404, 1406, 1410, 1419, 1427, 1435, 1461, 1477, 1478, 1486, 1490, 1492, 1493, 1493, 1498, 1504, 1507, 1511, 1515, 1516, 1600, 1626, 1713, 2960, 2980, 2988, 2995, 2999, 3020, 3023, 3024, 3026, 3029, 3035, 3037, 3048, 3052, 3056, 3071, 3075, 3080, 3088, 3090, 3097, 3098, 3099, 3102, 3109, 3112, 3112, 3117, 3152, 3189, 3593
Zero-point energy: 306.4 kcal/mol
Entropy at 298.15 K (vibrations below 60 cm^-1 counted as 60): 674.6 J/(mol K)
Rotational constants (GHz): 0.625, 0.086, 0.081

55
C20H31N3O
C 4.7378 -2.0637 3.7400
C 4.3542 -0.9416 2.7830
C 5.5899 -0.3368 2.1288
C 3.3674 -1.4469 1.7479
C 1.9610 -1.8624 2.2342
C 1.3603 -1.2228 0.9671
C 0.1369 -0.3866 1.0957
N -0.5974 -0.1191 0.0946
C -1.7244 0.7859 0.2751
C -1.5642 1.9473 -0.7107
C -1.9044 1.6570 -2.1797
C -3.3030 2.1213 -2.6399
C -4.4251 1.1197 -2.5935
N -4.9672 0.7998 -3.7751
C -5.9950 -0.0482 -3.7677
N -6.5670 -0.6044 -2.7042
C -6.0132 -0.2812 -1.5336
C -4.9243 0.5695 -1.4053
C -4.2860 0.8034 -0.0691
C -2.9977 -0.0331 0.0825
C 2.6965 -0.4387 0.7820
C 3.2440 -0.2654 -0.6210
C 2.3514 0.5341 -1.5664
O 1.2637 -0.2056 -2.0815
H 3.8573 -2.5030 4.2096
H 5.3965 -1.7015 4.5290
H 5.2622 -2.8564 3.2029
H 3.8486 -0.1563 3.3573
H 6.2976 0.0129 2.8804
H 6.0971 -1.0805 1.5109
H 5.3316 0.5087 1.4918
H 3.8228 -2.2562 1.1672
H 1.6829 -1.2994 3.1288
H 1.7631 -2.9183 2.4043
H 1.2382 -1.9421 0.1582
H -0.0723 0.0478 2.0831
H -1.7123 1.2014 1.2928
H -2.1592 2.7940 -0.3624
H -0.5233 2.2687 -0.6395
H -1.7551 0.6008 -2.4093
H -1.1817 2.1891 -2.7966
H -3.5915 2.9989 -2.0533
H -3.2477 2.4381 -3.6790
H -6.4119 -0.3044 -4.7326
H -6.4616 -0.7230 -0.6501
H -4.0674 1.8644 0.0599
H -4.9988 0.5388 0.7116
H -2.8607 -0.6553 -0.8028
H -3.0898 -0.7219 0.9232
H 2.6142 0.5358 1.2790
H 3.4136 -1.2471 -1.0711
H 4.2163 0.2320 -0.5602
H 2.9394 0.8445 -2.4298
H 2.0041 1.4473 -1.0661
H 0.5537 -0.2394 -1.4204

**CS[C@H](O)/C=C/C(=O)F, C5H7FO2S**

Vibrational wavenumbers, cm⁻¹: 43, 70, 99, 144, 155, 159, 237, 255, 312, 358, 430, 516, 594, 656, 717, 730, 770, 866, 892, 964, 982, 998, 1016, 1140, 1201, 1249, 1271, 1311, 1322, 1358, 1409, 1475, 1491, 1697, 1865, 3023, 3057, 3153, 3156, 3205, 3234, 3829
Zero-point energy: 73.5 kcal/mol
Entropy at 298.15 K (vibrations below 60 cm^-1 counted as 60): 423.0 J/(mol K)
Rotational constants (GHz): 2.585, 0.662, 0.625

16
C5H7FO2S
C 0.6053 -1.2377 1.7380
S -0.9461 -0.3746 2.0528
C -1.4062 0.0751 0.3494
O -1.6655 -1.0417 -0.4609
C -0.3400 0.9053 -0.2755
C 0.3692 0.5176 -1.3382
C 1.4367 1.3363 -1.9192
O 2.1163 1.0694 -2.8531
F 1.6125 2.5094 -1.2672
H 1.3879 -0.5449 1.4416
H 0.4649 -1.9959 0.9725
H 0.8823 -1.7179 2.6730
H -2.3021 0.6883 0.4895
H -2.2595 -1.6188 0.0256
H -0.1415 1.8547 0.2021
H 0.1858 -0.4246 -1.8304